Geometry and vibrations (computed, gas phase, Å, at the energy minimum)

**N=C(CCF)OCc1ccc([N+](=O)[O-])cc1, C10H11FN2O3**

Vibrational wavenumbers, cm⁻¹: 16, 24, 30, 50, 62, 106, 115, 176, 192, 243, 285, 328, 377, 400, 417, 436, 466, 524, 529, 599, 640, 649, 685, 714, 768, 819, 838, 850, 852, 872, 886, 891, 969, 987, 998, 1013, 1037, 1042, 1086, 1111, 1116, 1124, 1133, 1197, 1235, 1242, 1281, 1290, 1337, 1352, 1363, 1381, 1388, 1417, 1443, 1451, 1467, 1497, 1522, 1536, 1587, 1652, 1657, 1717, 3059, 3075, 3085, 3119, 3137, 3146, 3188, 3212, 3236, 3238, 3532
Zero-point energy: 130.8 kcal/mol
Entropy at 298.15 K (vibrations below 60 cm^-1 counted as 60): 515.3 J/(mol K)
Rotational constants (GHz): 1.588, 0.193, 0.189

27
N=C(CCF)OCc1ccc([N+](=O)[O-])cc1 C10H11FN2O3
H -1.1224 -1.5662 -1.6503
N 0.8950 -1.6253 1.4049
C 2.1484 1.5018 -1.3672
F -1.6534 -3.7231 2.6947
C 0.2327 0.0366 -1.2272
H -2.8960 -2.4539 1.7597
H 2.2277 -0.5420 -0.7172
H -1.6508 0.9038 -1.7828
N 1.8737 3.8325 -2.0960
H 3.2033 1.6968 -1.2598
H 1.2606 -1.7633 2.3403
H -0.6779 3.1419 -2.2931
O 3.0779 3.9767 -1.9476
C -0.5893 1.0757 -1.6651
C -0.3701 -1.3030 -0.9110
C -2.2870 -2.4897 2.6601
H -0.6357 -1.4677 3.5609
H -1.7628 -0.4316 2.6760
C -0.3584 -1.4451 1.4516
O 1.1088 4.7071 -2.4752
H 0.3938 -2.0747 -0.8640
C -0.0617 2.3257 -1.9517
H -2.9234 -2.4203 3.5405
O -1.0904 -1.2713 0.3315
C 1.6003 0.2588 -1.0793
C 1.3034 2.5124 -1.7958
C -1.2461 -1.3929 2.6631

**C[Si](C)(C)[C@@H]1C(=O)NC(=O)[C@H]1c1cccs1, C11H15NO2SSi**

Vibrational wavenumbers, cm⁻¹: 14, 19, 34, 75, 85, 112, 137, 140, 149, 158, 170, 174, 186, 215, 242, 262, 285, 310, 417, 494, 509, 572, 586, 614, 627, 634, 648, 664, 684, 696, 706, 710, 715, 745, 754, 771, 798, 824, 840, 868, 871, 876, 886, 898, 917, 961, 1060, 1065, 1100, 1114, 1187, 1193, 1228, 1256, 1275, 1293, 1294, 1301, 1320, 1358, 1373, 1402, 1456, 1458, 1460, 1468, 1472, 1477, 1481, 1579, 1788, 1833, 3025, 3028, 3030, 3054, 3073, 3106, 3110, 3111, 3112, 3113, 3126, 3212, 3228, 3256, 3624
Zero-point energy: 150.9 kcal/mol
Entropy at 298.15 K (vibrations below 60 cm^-1 counted as 60): 568.5 J/(mol K)
Rotational constants (GHz): 0.662, 0.312, 0.284

31
C[Si](C)(C)[C@@H]1C(=O)NC(=O)[C@H]1c1cccs1 C11H15NO2SSi
H 2.7754 2.0199 -4.0934
H 1.3970 -2.2178 -0.2892
C 0.0418 -1.0140 3.3063
C -0.3047 0.4209 0.6222
O -2.2255 0.6581 -2.4151
H -3.3488 1.4305 -0.1639
C -1.5840 -2.2998 1.0335
H -0.1465 -0.6792 -1.2866
C -1.6331 1.0243 0.9917
H 0.9397 -0.4477 3.5577
H -1.7182 -2.3865 -0.0464
H 1.6644 -2.9905 1.2691
H -0.8196 -0.4586 3.6769
H 0.0918 -1.9703 3.8290
H -1.4855 -3.3100 1.4334
H 2.3293 -1.3884 0.9563
C -0.3093 0.3357 -0.9168
H 0.4861 1.0713 1.0004
C 2.1596 2.0380 -3.2083
O -2.0208 1.3615 2.0842
H -2.4931 -1.8652 1.4524
C -1.7444 0.7052 -1.3137
Si -0.0908 -1.2702 1.4710
N -2.3973 1.1006 -0.1649
S 1.0200 2.8125 -1.0586
C 0.6770 1.2185 -1.6165
H 2.5804 4.0608 -2.4512
C 2.0741 3.1138 -2.3740
C 1.4667 -2.0336 0.7835
H 1.2654 0.0096 -3.2956
C 1.3528 0.9505 -2.7735

**CCCC(=O)Nc1cccc(OC)c1, C11H15NO2**

Vibrational wavenumbers, cm⁻¹: 15, 32, 65, 97, 107, 114, 191, 212, 243, 257, 287, 296, 314, 372, 393, 461, 464, 532, 562, 572, 616, 643, 697, 701, 753, 784, 816, 874, 888, 894, 907, 963, 979, 983, 1012, 1073, 1081, 1100, 1109, 1119, 1178, 1181, 1198, 1217, 1236, 1268, 1299, 1307, 1328, 1358, 1378, 1399, 1420, 1465, 1474, 1492, 1496, 1506, 1508, 1514, 1515, 1526, 1570, 1650, 1658, 1750, 3028, 3033, 3035, 3054, 3083, 3095, 3098, 3116, 3120, 3160, 3174, 3197, 3216, 3276, 3640
Zero-point energy: 154.1 kcal/mol
Entropy at 298.15 K (vibrations below 60 cm^-1 counted as 60): 494.6 J/(mol K)
Rotational constants (GHz): 1.239, 0.353, 0.295

29
CCCC(=O)Nc1cccc(OC)c1 C11H15NO2
C -0.0157 -1.1134 0.7125
C 0.6456 1.9317 3.4687
H -1.2987 -0.8996 -2.9549
O 0.9427 0.5907 3.8146
H 1.2448 2.2615 2.6190
C 0.8173 -2.6876 2.3267
C 0.5075 1.0341 -3.7626
H -0.4120 2.0538 3.2321
C -1.5101 0.0970 -2.5609
O -0.8396 1.3595 -0.6441
H -1.5321 1.0878 -4.4563
H 0.8571 1.7945 -4.4587
H 0.1365 -3.2281 0.3595
H -2.5936 0.1834 -2.4572
C 0.2975 -2.4237 1.0652
H 1.4308 -1.8520 4.2196
N -0.5405 -0.9039 -0.5759
H 0.7512 0.0577 -4.1842
C 0.1882 -0.0659 1.6136
H -0.6503 -1.7348 -1.1295
H 1.0669 1.1516 -2.8346
C 1.0275 -1.6651 3.2358
H 1.0600 -3.7047 2.5994
C 0.7101 -0.3567 2.8711
C -0.9280 0.2652 -1.1701
H 0.8944 2.5239 4.3426
H -0.0595 0.9350 1.3120
C -0.9881 1.1650 -3.5141
H -1.2099 2.1429 -3.0890

**C1CC[C@@H]2CC[C@@H]3SCO[C@@H]3CN[C@@]2(O[C@H]2CNCS2)CC1, C16H28N2O2S2**

Vibrational wavenumbers, cm⁻¹: 17, 31, 56, 76, 84, 115, 124, 158, 174, 186, 209, 221, 229, 261, 280, 286, 307, 338, 342, 361, 370, 381, 383, 437, 452, 490, 501, 513, 519, 537, 547, 562, 600, 627, 652, 684, 705, 734, 760, 764, 781, 813, 836, 843, 847, 853, 877, 887, 913, 920, 935, 958, 968, 975, 979, 985, 995, 1004, 1034, 1038, 1048, 1065, 1081, 1088, 1106, 1118, 1120, 1136, 1143, 1148, 1164, 1175, 1181, 1187, 1210, 1216, 1222, 1226, 1242, 1246, 1266, 1281, 1284, 1288, 1304, 1309, 1316, 1328, 1342, 1348, 1352, 1354, 1370, 1374, 1378, 1380, 1384, 1395, 1399, 1402, 1409, 1418, 1434, 1475, 1482, 1484, 1486, 1490, 1491, 1492, 1502, 1502, 1508, 1512, 1515, 1535, 3011, 3013, 3016, 3019, 3025, 3026, 3028, 3034, 3038, 3038, 3046, 3059, 3062, 3067, 3068, 3072, 3077, 3080, 3093, 3096, 3098, 3106, 3125, 3128, 3139, 3146, 3516, 3540
Zero-point energy: 277.3 kcal/mol
Entropy at 298.15 K (vibrations below 60 cm^-1 counted as 60): 603.4 J/(mol K)
Rotational constants (GHz): 0.308, 0.211, 0.155

50
C1CC[C@@H]2CC[C@@H]3SCO[C@@H]3CN[C@@]2(O[C@H]2CNCS2)CC1 C16H28N2O2S2
H 2.7206 -1.9886 -0.7660
H -4.3526 -0.5012 0.6973
C -1.6323 -1.3304 -1.2756
C 0.2110 0.2925 -0.9078
H 2.9668 -2.1635 -3.2394
C -1.1903 1.7711 0.5458
C -3.9784 -1.1935 -0.0508
H -1.7562 0.9012 0.8894
C -0.3281 2.3141 1.6821
C 1.4698 0.3314 0.0186
H -0.6701 -0.4582 1.9092
H 1.3857 1.5905 2.7960
H -0.4162 0.3681 -2.9360
H -1.6673 3.6038 4.3557
C -0.8425 3.2008 3.7756
H -4.8071 -1.7191 -0.5191
C 2.6399 -1.2290 -2.7790
H 2.3635 -0.5075 1.7496
H 0.4560 2.9493 1.2589
N -0.5054 1.5386 -0.7235
H 0.4913 -0.7813 3.1738
H 2.9721 0.9752 -1.3982
H 4.2245 -1.3116 -1.3477
H 0.0545 3.8119 3.9139
H -1.9205 2.5543 0.3511
H -1.3475 -3.1608 -0.1562
C 0.3206 -0.1926 2.2699
C 0.3459 1.2854 2.6560
H -1.3216 -1.5561 -2.2941
O -1.2215 3.1467 2.4306
H 0.8439 -1.2645 -3.9377
H -1.2006 1.6264 -1.4522
H -2.7464 -3.1714 -1.2562
O -0.5576 -0.8667 -0.4919
S -0.5013 1.4955 4.2491
H 1.1691 1.0285 -2.6721
H -2.4836 -1.6587 1.2186
C 0.5233 0.1921 -2.4049
C 3.1431 -1.1632 -1.3454
H 3.1002 -0.4187 -3.3529
C 2.8338 0.1719 -0.6702
H 3.5763 0.3532 0.1100
S -3.1014 -0.2532 -1.4004
C -2.1696 -2.5693 -0.5533
H 1.2524 -1.6112 0.9586
H 0.6877 -1.9625 -2.3393
C 1.3916 -0.5709 1.2509
N -3.0460 -2.1290 0.5193
C 1.1266 -1.1295 -2.8917
H 1.4935 1.3595 0.3815

**C1CC[C@@H]2CC[C@H]3SCO[C@@H]3CN[C@@]2(O[C@@H]2CNCS2)CC1, C16H28N2O2S2**

Vibrational wavenumbers, cm⁻¹: 24, 44, 55, 71, 72, 88, 130, 135, 154, 184, 187, 212, 226, 254, 270, 274, 305, 326, 348, 353, 377, 383, 411, 421, 449, 469, 487, 504, 507, 515, 575, 582, 596, 610, 629, 686, 704, 740, 748, 763, 780, 806, 823, 837, 867, 875, 878, 894, 918, 930, 950, 953, 966, 974, 975, 1009, 1021, 1026, 1033, 1055, 1070, 1075, 1088, 1094, 1100, 1114, 1124, 1127, 1134, 1142, 1168, 1178, 1180, 1184, 1187, 1194, 1227, 1235, 1245, 1246, 1267, 1281, 1289, 1298, 1309, 1320, 1322, 1326, 1331, 1341, 1347, 1352, 1372, 1373, 1379, 1383, 1391, 1397, 1399, 1405, 1407, 1409, 1413, 1481, 1483, 1486, 1486, 1487, 1490, 1495, 1498, 1507, 1507, 1511, 1511, 1520, 2986, 3011, 3014, 3021, 3023, 3024, 3026, 3031, 3034, 3036, 3039, 3056, 3057, 3066, 3066, 3068, 3069, 3076, 3077, 3082, 3091, 3116, 3129, 3133, 3142, 3149, 3502, 3548
Zero-point energy: 277.0 kcal/mol
Entropy at 298.15 K (vibrations below 60 cm^-1 counted as 60): 612.5 J/(mol K)
Rotational constants (GHz): 0.452, 0.141, 0.131

50
C1CC[C@@H]2CC[C@H]3SCO[C@@H]3CN[C@@]2(O[C@@H]2CNCS2)CC1 C16H28N2O2S2
H 3.6988 0.1643 -0.8384
C -1.7504 1.5413 2.1365
H 1.9587 -2.5350 0.7134
C 2.8372 -0.3910 -0.4610
H 4.0820 -1.1251 1.1025
C -0.7256 2.0998 -1.1507
C -1.3162 0.1221 1.7627
H -1.3925 -0.4643 2.6800
H -1.4375 -2.4087 -3.4739
H 2.7990 -1.3243 -1.0267
H 2.5276 -2.3259 2.3565
H -0.4469 5.0693 1.6005
H 1.7321 1.4389 -0.3342
C -1.2746 4.9971 0.8908
C 0.2417 -0.0850 -0.3163
C -0.1527 -4.4012 -2.4005
O -0.9065 4.2551 -0.2352
H -2.0366 -0.3386 1.0800
H 0.1265 -5.2586 -1.7965
H -2.6534 1.4696 2.7453
H 0.0836 2.7598 0.7628
H -0.0016 -2.0896 1.8754
H 0.6936 0.8280 1.5570
S -2.6685 4.1029 1.6524
S 1.2133 -3.1387 -2.3631
H -1.5935 5.9857 0.5757
C -1.3221 -2.4014 -2.3889
H -1.5704 2.4154 -1.7653
H 1.5639 0.6021 -1.8583
H 0.7723 -1.0012 3.0032
H -0.2910 -4.7053 -3.4355
H 0.2749 -0.9341 -2.6338
C 0.1225 -0.0472 1.2346
H 3.0202 0.1610 1.6283
C -2.0418 2.5155 0.9987
H -0.9874 1.9902 2.7794
C 2.0892 -1.7987 1.5069
N -1.3513 -3.7736 -1.9061
H -1.6982 0.3689 -0.7053
C -0.8153 2.8922 0.1463
H -1.3110 -3.7456 -0.8932
O 0.0424 -1.4621 -0.6443
H -2.8249 2.1114 0.3521
C 3.0658 -0.7391 1.0062
N -0.7880 0.6551 -1.0377
C 0.7216 -1.2750 1.9452
H -2.1265 -1.8195 -1.9456
H 0.1768 2.3926 -1.6836
C 1.6051 0.4479 -0.7776
C 0.0359 -1.7976 -2.0205

**C=CCc1cccc(Cc2ccncc2)c1, C15H15N**

Vibrational wavenumbers, cm⁻¹: 6, 16, 31, 62, 97, 127, 188, 219, 250, 261, 325, 384, 387, 436, 452, 479, 522, 554, 563, 620, 678, 681, 714, 744, 760, 808, 816, 854, 886, 898, 916, 925, 937, 938, 946, 977, 981, 994, 1004, 1009, 1018, 1024, 1080, 1091, 1104, 1112, 1180, 1183, 1192, 1206, 1233, 1244, 1264, 1268, 1323, 1325, 1344, 1346, 1368, 1374, 1446, 1450, 1479, 1484, 1487, 1526, 1531, 1610, 1638, 1646, 1658, 1690, 3026, 3042, 3062, 3088, 3144, 3154, 3156, 3168, 3170, 3170, 3176, 3187, 3190, 3199, 3240
Zero-point energy: 162.3 kcal/mol
Entropy at 298.15 K (vibrations below 60 cm^-1 counted as 60): 496.5 J/(mol K)
Rotational constants (GHz): 1.042, 0.287, 0.256

31
C=CCc1cccc(Cc2ccncc2)c1 C15H15N
C -0.6392 1.0591 0.8886
H 0.0402 1.8797 1.0903
C 2.6386 -1.0042 -2.3750
H 1.4143 -0.8314 -5.3693
H -2.5904 -1.1740 2.5112
C -0.9293 0.7961 3.3737
H -0.7460 1.8726 3.4244
C -0.1975 1.3828 -1.5763
H 1.9425 -0.0322 -0.5940
H 1.8258 -1.3139 3.8420
H -1.7970 0.6093 4.0114
C -0.8823 0.6826 -0.4284
H -1.9466 -0.6868 -1.6959
C 0.9900 -0.8467 3.3422
H 0.7684 -1.1634 2.3319
C 1.5103 -0.6297 -4.3099
C 0.2593 0.0798 3.9596
H 0.3566 2.2417 -1.1936
H -3.0481 -1.8567 0.1792
C -2.3707 -1.0381 0.3778
H -0.9416 1.7672 -2.2756
C -1.7556 -0.3777 -0.6761
N 2.5142 -1.2450 -3.6851
C 1.7939 -0.1707 -1.6571
H -0.1788 0.6951 -4.2475
C 0.6137 0.2274 -3.6788
C -2.1163 -0.6509 1.6908
H 3.4563 -1.5092 -1.8771
C -1.2482 0.4026 1.9594
H 0.5153 0.3626 4.9748
C 0.7482 0.4721 -2.3178